Molecules in contact (calculated, gas phase, best geometry found, against the relaxed molecules far apart, ±0.1 kcal/mol):

pair: binding energy (kcal/mol); closest contact
- NCC(F)(F)F with c1cnc[nH]1: 6.5; H···N 2.13 Å
- dimethylamine, CNC with hydroxylamine, NO: 9.0; N···H 1.86 Å

19
NCC(F)(F)F and c1cnc[nH]1, binding energy 6.5 kcal/mol
N -0.3956 2.2005 -0.2539
C -1.4021 1.6904 -1.1480
C -2.5418 0.9526 -0.4816
F -3.1887 1.7285 0.3997
F -2.1283 -0.1325 0.1913
F -3.4444 0.5359 -1.3801
H -0.8064 2.7640 0.4763
H 0.1333 1.4385 0.1601
H -0.9460 0.9975 -1.8533
H -1.8580 2.4985 -1.7204
C 2.7770 -1.9799 0.5332
C 2.5249 -0.6656 0.2631
N 1.1885 -0.3860 0.4464
C 0.6435 -1.5190 0.8228
N 1.5625 -2.5141 0.8921
H 3.6759 -2.5660 0.5045
H 3.2186 0.0929 -0.0514
H -0.3968 -1.6694 1.0498
H 1.3840 -3.4669 1.1494

15
CNC and NO, binding energy 9.0 kcal/mol
C -1.8202 -0.3061 0.1530
N -0.4501 0.0175 -0.2129
C -0.3280 0.3705 -1.6194
H -1.8774 -0.5032 1.2211
H -2.1295 -1.2071 -0.3753
H -2.5292 0.4922 -0.0965
H -0.1174 0.7882 0.3544
H 0.6973 0.6637 -1.8336
H -0.9979 1.1864 -1.9154
H -0.5670 -0.4996 -2.2297
N 2.0751 0.2774 1.4871
O 1.8551 -1.0359 0.9523
H 2.1803 0.1288 2.4847
H 2.9983 0.5333 1.1541
H 1.0104 -0.9062 0.4761